Enthalpies of homolysis (calculated, isolated molecules, 298.15 K, ±0.6 kcal/mol):

C=CC(COC)OC=CC1CCC1:

bond	radicals formed	enthalpy of homolysis (kcal/mol)
C-C	[CH]=C + COC[CH]OC=CC1CCC1	97.1
C-C	C=C[CH]OC=CC1CCC1 + [CH2]OC	68.5
C-O	[CH2]C(C=C)OC=CC1CCC1 + C[O]	85.5
C-O	C=CC(C[O])OC=CC1CCC1 + [CH3]	83.4
C-O	C=C[CH]COC + [O]C=CC1CCC1	47.6
C-O	C=CC([O])COC + [CH]=CC1CCC1	99.0
C-C	[CH]=COC(C=C)COC + [CH]1CCC1	102.8
C-H	[CH]=CC(COC)OC=CC1CCC1 + [H]	111.5
C-H	C=[C]C(COC)OC=CC1CCC1 + [H]	109.7
C-H	C=C[C](COC)OC=CC1CCC1 + [H]	84.2
C-H	C=CC([CH]OC)OC=CC1CCC1 + [H]	95.2
C-H	[CH2]OCC(C=C)OC=CC1CCC1 + [H]	96.6
C-H	C=CC(COC)O[C]=CC1CCC1 + [H]	108.0
C-H	C=CC(COC)OC=[C]C1CCC1 + [H]	109.3
C-H	C=CC(COC)OC=C[C]1CCC1 + [H]	85.6
C-H	C=CC(COC)OC=CC1[CH]CC1 + [H]	100.6
C-H	C=CC(COC)OC=CC1C[CH]C1 + [H]	100.6

NCNCBr:

bond	radicals formed	enthalpy of homolysis (kcal/mol)
C-N	[NH2] + [CH2]NCBr	82.7
C-N	[CH2]N + [NH]CBr	83.6
C-N	[NH]CN + [CH2]Br	87.5
C-Br	[CH2]NCN + [Br]	68.9
N-H	[NH]CNCBr + [H]	101.2
C-H	N[CH]NCBr + [H]	91.9
N-H	NC[N]CBr + [H]	99.8
C-H	NCN[CH]Br + [H]	97.6

CC(=O)C(Cl)NC(=O)c1ccccc1:

bond	radicals formed	enthalpy of homolysis (kcal/mol)
C-C	[CH3] + O=[C]C(Cl)NC(=O)c1ccccc1	89.9
C-C	C[C]=O + O=C(N[CH]Cl)c1ccccc1	78.6
C-Cl	CC(=O)[CH]NC(=O)c1ccccc1 + [Cl]	64.6
C-N	CC(=O)[CH]Cl + [NH]C(=O)c1ccccc1	86.9
C-N	CC(=O)C([NH])Cl + O=[C]c1ccccc1	98.3
C-C	CC(=O)C(Cl)N[C]=O + [c]1ccccc1	103.1
C-H	[CH2]C(=O)C(Cl)NC(=O)c1ccccc1 + [H]	96.1
C-H	CC(=O)[C](Cl)NC(=O)c1ccccc1 + [H]	86.0
N-H	CC(=O)C(Cl)[N]C(=O)c1ccccc1 + [H]	110.2
C-H	CC(=O)C(Cl)NC(=O)c1[c]cccc1 + [H]	111.1
C-H	CC(=O)C(Cl)NC(=O)c1c[c]ccc1 + [H]	113.0
C-H	CC(=O)C(Cl)NC(=O)c1cc[c]cc1 + [H]	113.0